Proton affinities (computed, gas phase, 298.15 K, machine-learned potential, ±0.5 kcal/mol)

**CC(N)c1ccccc1**

ion formed	atom	proton affinity (kcal/mol)
CC([NH3+])c1ccccc1	N	222.1

**CC(c1ccccc1)N(C)C**

ion formed	atom	proton affinity (kcal/mol)
CC(c1ccccc1)[NH+](C)C	N	232.7